**Proton affinities (computed, gas phase, 298.15 K, from a machine-learned potential, ±0.5 kcal/mol)**

C=CCOCC=CC(=C)C:

ion formed: atom, proton affinity (kcal/mol)
C=CC[OH+]CC=CC(=C)C: O, 201.8

C=CCOCC=CC(C)(C)C:

C=CC[OH+]CC=CC(C)(C)C: O, 203.4

C=CCOCC=CC(C)=O:

C=CCOCC=CC(C)=[OH+]: O, 208.4